**Reaction enthalpies from bond strengths (computed, gas phase, 298.15 K, bond dissociation enthalpies in kcal/mol, from a machine-learned potential, ±0.5 kcal/mol)**

COCC(F)CO + Br → OCBr + COCCF
Broken: C-C in COCC(F)CO 89.7, Br-H in Br 87.2
Formed: C-Br in OCBr 68.7, C-H in COCCF 99.9
ΔH = 176.9 - 168.6 = 8.3 kcal/mol

COCC([SiH3])CO + OO → OCC([SiH3])CO + COO
Broken: C-O in COCC([SiH3])CO 85.1, O-O in OO 50.1
Formed: C-O in OCC([SiH3])CO 93.0, O-O in COO 44.1
ΔH = 135.2 - 137.1 = -1.9 kcal/mol